Computed bonds broken and formed (gas phase, 298.15 K, bond dissociation enthalpies in kcal/mol, ±0.5 kcal/mol):

COc1cocc1OC(C)=O + hydrogen sulfide (S) -> CC(=O)S + COc1cocc1O
Broken: C-O in COc1cocc1OC(C)=O 71.9, S-H in hydrogen sulfide (S) 90.9
Formed: C-S in CC(=O)S 74.1, O-H in COc1cocc1O 82.2
ΔH = 162.8 - 156.3 = 6.5 kcal/mol

C#CCC(=O)CC + chloromethane (CCl) -> propyne (C#CC) + CCC(=O)CCl
Broken: C-C in C#CCC(=O)CC 118.3, C-Cl in chloromethane (CCl) 83.6
Formed: C-C in propyne (C#CC) 126.2, C-Cl in CCC(=O)CCl 76.3
ΔH = 201.9 - 202.5 = -0.6 kcal/mol